A relaxed molecule: calculated positions (Å); atoms in the order of the SMILES, hydrogens last

## Nc1ccc([C@@H](Br)Cc2ccc(F)cc2)cc1

atom x y z
N1 -1.05 -0.63 -4.20
C2 -1.16 -0.15 -2.89
C3 -2.06 -0.73 -1.99
C4 -2.13 -0.29 -0.68
C5 -1.31 0.74 -0.22
C6 -1.31 1.16 1.21
Br7 -3.12 1.72 1.77
C8 -0.83 0.08 2.18
C9 0.62 -0.25 1.91
C10 1.62 0.46 2.58
C11 2.97 0.22 2.31
C12 3.29 -0.73 1.36
F13 4.59 -0.97 1.10
C14 2.33 -1.46 0.69
C15 0.99 -1.20 0.97
C16 -0.42 1.32 -1.12
C17 -0.34 0.88 -2.44
H18 -0.66 0.03 -4.85
H19 -1.89 -1.06 -4.55
H20 -2.71 -1.53 -2.33
H21 -2.85 -0.75 -0.01
H22 -0.71 2.06 1.33
H23 -1.45 -0.81 2.05
H24 -0.96 0.43 3.20
H25 1.36 1.20 3.32
H26 3.75 0.76 2.82
H27 2.62 -2.19 -0.04
H28 0.22 -1.75 0.44
H29 0.23 2.11 -0.78
H30 0.37 1.34 -3.11

Bonds of each atom but hydrogen, with their lengths:
N1: C2 1.40, H18 1.01, H19 1.01
C2: N1 1.40, C3 1.40, C17 1.39
C3: C2 1.40, C4 1.38, H20 1.09
C4: C3 1.38, C5 1.39, H21 1.09
C5: C4 1.39, C6 1.49, C16 1.39
C6: C5 1.49, Br7 1.98, C8 1.53, H22 1.09
Br7: C6 1.98
C8: C6 1.53, C9 1.51, H23 1.09, H24 1.09
C9: C8 1.51, C10 1.40, C15 1.39
C10: C9 1.40, C11 1.40, H25 1.08
C11: C10 1.40, C12 1.38, H26 1.08
C12: C11 1.38, F13 1.35, C14 1.38
F13: C12 1.35
C14: C12 1.38, C15 1.39, H27 1.07
C15: C9 1.39, C14 1.39, H28 1.08
C16: C5 1.39, C17 1.39, H29 1.08
C17: C2 1.39, C16 1.39, H30 1.08

Angles: N1–C2–C3 121°, N1–C2–C17 121°, C3–C2–C17 119°, C2–C3–C4 121°, C3–C4–C5 121°, C4–C5–C6 122°, C4–C5–C16 118°, C6–C5–C16 120°, C5–C6–Br7 111°, C5–C6–C8 114°, Br7–C6–C8 108°, C6–C8–C9 110°, C8–C9–C10 119°, C8–C9–C15 122°, C10–C9–C15 119°, C9–C10–C11 121°, C10–C11–C12 118°, C11–C12–F13 119°, C11–C12–C14 122°, F13–C12–C14 119°, C12–C14–C15 118°, C9–C15–C14 121°, C5–C16–C17 121°, C2–C17–C16 120°

C6 [C@@H]: H22, Br7, C8 clockwise seen from C5